## Bond dissociation enthalpy by substituent (computed, isolated molecules, 298.15 K, from a machine-learned potential, ±0.019 eV)

substituent	molecule	product	bond dissociation enthalpy (eV)
methylsulfonyl	CS(=O)(=O)CNCO	CS(=O)(=O)[CH]NCO + [H]	4.042
fluoro	OCNCF	OCN[CH]F + [H]	4.348
ethynyl	C#CCNCO	C#C[CH]NCO + [H]	3.588
vinyl	C=CCNCO	C=C[CH]NCO + [H]	3.364
amino	NCNCO	N[CH]NCO + [H]	3.955
acetoxy	CC(=O)OCNCO	CC(=O)O[CH]NCO + [H]	4.249
dimethylamino	CN(C)CNCO	CN(C)[CH]NCO + [H]	4.096
carboxy	O=C(O)CNCO	O=C(O)[CH]NCO + [H]	3.557
bromo	OCNCBr	OCN[CH]Br + [H]	4.211
methylthio	CSCNCO	CS[CH]NCO + [H]	3.883
ethyl	CCCNCO	CC[CH]NCO + [H]	4.039
acetamido	CC(=O)NCNCO	CC(=O)N[CH]NCO + [H]	4.113

substituent	molecule	product	bond dissociation enthalpy (eV)
methylthio	CCCSC	[CH3] + [CH2]CSC	3.838
methoxycarbonyl	CCCC(=O)OC	[CH3] + [CH2]CC(=O)OC	3.892
methyl	CCCC	[CH3] + [CH2]CC	3.875
isopropyl	CCCC(C)C	[CH3] + [CH2]CC(C)C	3.866
dimethylamino	CCCN(C)C	[CH3] + [CH2]CN(C)C	3.862
benzyl	CCCCc1ccccc1	[CH3] + [CH2]CCc1ccccc1	3.880
hydroxymethyl	CCCCO	[CH3] + [CH2]CCO	3.877
cyclobutyl	CCCC1CCC1	[CH3] + [CH2]CC1CCC1	3.877
2-thienyl	CCCc1cccs1	[CH3] + [CH2]Cc1cccs1	3.909
difluoromethyl	CCCC(F)F	[CH3] + [CH2]CC(F)F	3.891
H	CCC	[CH3] + [CH2]C	3.859
tert-butyl	CCCC(C)(C)C	[CH3] + [CH2]CC(C)(C)C	3.845